Electron affinities of radicals, computed (gas phase, 298.15 K, ±2 kJ/mol)

{"radical": "[NH]C(=N)COc1ccccc1", "anion": "N=C([NH-])COc1ccccc1", "electron_affinity_kj_per_mol": 231.4}